# Computed bonds broken and formed (isolated molecules, 298.15 K, bond dissociation enthalpies in kJ/mol, ±2 kJ/mol)

C=CC([SiH3])OCC=CC(C)C + chlorine (ClCl) → C=CC([SiH3])OCC=CCl + CC(C)Cl
Broken: C-C in C=CC([SiH3])OCC=CC(C)C 418, Cl-Cl in chlorine (ClCl) 242
Formed: C-Cl in C=CC([SiH3])OCC=CCl 399, C-Cl in CC(C)Cl 357
ΔH = 660 - 756 = -96 kJ/mol

C=CC([SiH3])OCC=CC=O + methane (C) → acetaldehyde (CC=O) + C=CCOC([SiH3])C=C
Broken: C-C in C=CC([SiH3])OCC=CC=O 410, C-H in methane (C) 438
Formed: C-C in acetaldehyde (CC=O) 353, C-H in C=CCOC([SiH3])C=C 466
ΔH = 848 - 819 = 29 kJ/mol

C=CCC(C=C)OCC=CCC + water (O) → CCC=CCOO + C=CCCC=C
Broken: O-C in C=CCC(C=C)OCC=CCC 308, O-H in water (O) 496
Formed: O-O in CCC=CCOO 188, C-H in C=CCCC=C 358
ΔH = 804 - 546 = 258 kJ/mol